# Conformers, computed (gas phase, atoms numbered as in the SMILES, hydrogens last, ±0.4 kJ/mol)

## CP(C)N1CCC[C@H]1OC(F)(F)F

conformer: shape, relative energy (kJ/mol)
1: C1-P2-N4-C5 -54°; C7-C8-O9-C10 -100°; C8-O9-C10-F11 -64°, 0.00
2: C1-P2-N4-C5 144°; C7-C8-O9-C10 -101°; C8-O9-C10-F11 177°, 4.36
3: C1-P2-N4-C5 98°; C7-C8-O9-C10 -171°; C8-O9-C10-F11 51°, 12.73
4: C1-P2-N4-C5 -156°; C7-C8-O9-C10 -94°; C8-O9-C10-F11 178°, 18.30

## c1nnc2c(n1)C[C@H]1CCNCC[C@H]1CC2

1: differs in other angles, 0.00
2: differs in other angles, 7.44
3: differs in other angles, 9.91
4: differs in other angles, 13.99
5: differs in other angles, 14.72

## CC(C)(C)c1nc(C2CC2)cs1

1: C1-C2-C5-N6 119°; N6-C7-C8-C9 34°, 0.00
2: C1-C2-C5-N6 0°; N6-C7-C8-C9 -145°, 8.81

## O[C@H]([C@@H]1CCc2onnc21)C1(OC(F)(F)F)CCCC1

1: H21-O1-C2-C3 -52°; O1-C2-C3-C4 168°; O1-C2-C11-O12 -172°; C2-C11-O12-C13 -153°; C11-O12-C13-F14 -42°; hydrogen bond O1-H···N9 2.24 Å, 0.00
2: H21-O1-C2-C3 -177°; O1-C2-C3-C4 59°; O1-C2-C11-O12 -64°; C2-C11-O12-C13 -163°; C11-O12-C13-F14 -159°, 1.11
3: H21-O1-C2-C3 -167°; O1-C2-C3-C4 50°; O1-C2-C11-O12 -71°; C2-C11-O12-C13 -46°; C11-O12-C13-F14 -161°, 3.18
4: H21-O1-C2-C3 78°; O1-C2-C3-C4 54°; O1-C2-C11-O12 55°; C2-C11-O12-C13 168°; C11-O12-C13-F14 56°, 3.48
5: H21-O1-C2-C3 -49°; O1-C2-C3-C4 170°; O1-C2-C11-O12 -178°; C2-C11-O12-C13 88°; C11-O12-C13-F14 -46°; hydrogen bond O1-H···N9 2.23 Å, 3.85

## O=C1OC[C@H](CCO)[C@H]1F

1: C4-C5-C6-C7 70°; C5-C6-C7-O8 -63°; C6-C7-O8-H18 -179°, 0.00
2: C4-C5-C6-C7 179°; C5-C6-C7-O8 71°; C6-C7-O8-H18 -81°, 0.44
3: C4-C5-C6-C7 -53°; C5-C6-C7-O8 -65°; C6-C7-O8-H18 163°, 2.49
4: C4-C5-C6-C7 68°; C5-C6-C7-O8 -63°; C6-C7-O8-H18 -77°, 3.39
5: C4-C5-C6-C7 179°; C5-C6-C7-O8 -177°; C6-C7-O8-H18 -178°, 5.78

19
O=C1OC[C@H](CCO)[C@H]1F conformer 1, 0.00 kJ/mol
O -1.150 -3.668 -0.266
C -0.686 -2.596 -0.029
O 0.564 -2.401 0.440
C 0.838 -0.987 0.568
C -0.180 -0.290 -0.334
C -0.503 1.154 0.007
C 0.629 2.115 -0.274
O 1.721 1.761 0.567
C -1.352 -1.234 -0.182
F -2.218 -1.211 -1.242
H 1.868 -0.823 0.278
H 0.712 -0.698 1.612
H 0.160 -0.365 -1.371
H -0.776 1.228 1.063
H -1.371 1.465 -0.578
H 0.303 3.138 -0.071
H 0.920 2.051 -1.327
H 2.440 2.375 0.414
H -1.920 -1.019 0.728

19
O=C1OC[C@H](CCO)[C@H]1F conformer 2, 0.44 kJ/mol
O 1.351 0.363 3.281
C 0.956 -0.141 2.277
O 0.679 -1.459 2.152
C 0.187 -1.735 0.827
C -0.303 -0.401 0.267
C -0.362 -0.370 -1.250
C -0.872 0.941 -1.831
O 0.056 2.000 -1.691
C 0.673 0.539 0.941
F 0.168 1.804 1.151
H 1.005 -2.140 0.229
H -0.597 -2.481 0.916
H -1.290 -0.188 0.689
H 0.633 -0.563 -1.659
H -1.015 -1.178 -1.592
H -1.835 1.202 -1.383
H -1.030 0.819 -2.901
H -0.008 2.350 -0.800
H 1.604 0.638 0.378

19
O=C1OC[C@H](CCO)[C@H]1F conformer 3, 2.49 kJ/mol
O 1.801 2.285 -0.239
C 0.826 1.662 0.050
O 0.565 1.241 1.314
C -0.727 0.613 1.379
C -1.057 0.173 -0.050
C -0.633 -1.267 -0.349
C 0.817 -1.588 -0.054
O 1.609 -0.817 -0.946
C -0.328 1.233 -0.855
F -1.156 2.344 -0.994
H -1.442 1.340 1.759
H -0.650 -0.217 2.078
H -2.124 0.270 -0.245
H -1.261 -1.938 0.240
H -0.827 -1.486 -1.401
H 1.065 -1.348 0.983
H 0.992 -2.656 -0.207
H 2.511 -0.778 -0.625
H 0.020 0.933 -1.837

19
O=C1OC[C@H](CCO)[C@H]1F conformer 4, 3.39 kJ/mol
O -2.208 -1.580 -2.710
C -1.411 -1.036 -2.011
O -0.658 0.016 -2.401
C 0.171 0.471 -1.307
C -0.497 -0.063 -0.041
C 0.394 -0.207 1.180
C 0.871 1.121 1.740
O 1.691 1.834 0.821
C -1.049 -1.368 -0.568
F -2.132 -1.830 0.130
H 1.172 0.059 -1.436
H 0.223 1.551 -1.357
H -1.354 0.574 0.197
H -0.162 -0.734 1.958
H 1.260 -0.829 0.930
H 1.395 0.967 2.685
H 0.018 1.770 1.937
H 2.563 1.437 0.824
H -0.286 -2.153 -0.572

## O=C1OC[C@H](CCO)[C@@H]1F

1: C4-C5-C6-C7 -178°; C5-C6-C7-O8 -57°; C6-C7-O8-H18 -180°, 0.00
2: C4-C5-C6-C7 173°; C5-C6-C7-O8 58°; C6-C7-O8-H18 57°, 0.74
3: C4-C5-C6-C7 69°; C5-C6-C7-O8 -64°; C6-C7-O8-H18 -176°, 1.25
4: C4-C5-C6-C7 65°; C5-C6-C7-O8 -64°; C6-C7-O8-H18 -74°, 3.18
5: C4-C5-C6-C7 70°; C5-C6-C7-O8 57°; C6-C7-O8-H18 175°, 3.63

19
O=C1OC[C@H](CCO)[C@@H]1F conformer 1, 0.00 kJ/mol
O 3.097 -1.443 1.227
C 2.146 -1.223 0.541
O 1.733 -2.048 -0.448
C 0.571 -1.504 -1.100
C -0.030 -0.515 -0.104
C -0.909 0.551 -0.733
C -1.444 1.536 0.284
O -2.158 0.799 1.269
C 1.213 -0.012 0.595
F 1.816 0.999 -0.147
H -0.087 -2.333 -1.342
H 0.890 -1.009 -2.018
H -0.603 -1.072 0.640
H -0.341 1.100 -1.484
H -1.748 0.069 -1.236
H -0.617 2.088 0.741
H -2.099 2.257 -0.211
H -2.505 1.411 1.919
H 1.075 0.348 1.609

19
O=C1OC[C@H](CCO)[C@@H]1F conformer 2, 0.74 kJ/mol
O -0.739 2.672 -2.302
C -0.288 1.674 -1.830
O 0.654 0.920 -2.442
C 0.972 -0.229 -1.641
C 0.532 0.117 -0.219
C 0.257 -1.105 0.641
C -0.024 -0.778 2.097
O -1.121 0.104 2.264
C -0.647 1.030 -0.489
F -1.802 0.280 -0.700
H 0.422 -1.087 -2.029
H 2.039 -0.410 -1.732
H 1.307 0.734 0.244
H -0.583 -1.659 0.217
H 1.124 -1.770 0.600
H -0.180 -1.704 2.657
H 0.830 -0.265 2.538
H -1.892 -0.290 1.849
H -0.859 1.764 0.279

19
O=C1OC[C@H](CCO)[C@@H]1F conformer 3, 1.25 kJ/mol
O -3.483 1.615 -0.424
C -2.489 0.964 -0.308
O -2.345 -0.280 -0.805
C -1.036 -0.806 -0.495
C -0.172 0.422 -0.200
C 1.054 0.186 0.667
C 2.132 -0.620 -0.023
O 1.605 -1.914 -0.293
C -1.196 1.357 0.406
F -1.372 1.073 1.755
H -1.118 -1.457 0.373
H -0.704 -1.383 -1.348
H 0.128 0.865 -1.155
H 0.761 -0.320 1.586
H 1.480 1.150 0.953
H 2.433 -0.128 -0.953
H 3.008 -0.689 0.625
H 2.297 -2.457 -0.673
H -0.984 2.418 0.311

19
O=C1OC[C@H](CCO)[C@@H]1F conformer 4, 3.18 kJ/mol
O 1.239 -2.323 -2.798
C 1.001 -1.527 -1.940
O 1.691 -0.380 -1.769
C 1.179 0.356 -0.639
C -0.245 -0.166 -0.438
C -0.847 0.023 0.944
C -1.052 1.481 1.312
O 0.171 2.200 1.407
C -0.084 -1.608 -0.867
F 0.435 -2.366 0.177
H 1.811 0.149 0.224
H 1.232 1.411 -0.880
H -0.886 0.312 -1.185
H -0.214 -0.462 1.690
H -1.816 -0.481 0.981
H -1.629 1.987 0.538
H -1.615 1.556 2.245
H 0.609 1.940 2.220
H -0.982 -2.101 -1.226